# Computed conformers (gas phase, atoms numbered as in the SMILES, hydrogens last, from a machine-learned potential, ±0.4 kJ/mol)

## O=C[C@H]1O[C@H]1[C@@H]1CO1

conformer: shape, energy above the lowest (kJ/mol)
- 1: O1-C2-C3-O4 180°; O4-C5-C6-C7 128°, 0.00
- 2: O1-C2-C3-O4 158°; O4-C5-C6-C7 -5°, 3.94
- 3: O1-C2-C3-O4 -13°; O4-C5-C6-C7 -116°, 6.43

## O=C[C@H]1O[C@@H]1[C@H]1CO1

- 1: O1-C2-C3-O4 153°; O4-C5-C6-C7 112°, 0.00
- 2: O1-C2-C3-O4 157°; O4-C5-C6-C7 -127°, 0.52
- 3: O1-C2-C3-O4 155°; O4-C5-C6-C7 -4°, 1.34

## O=C[C@H]1O[C@H]1CCO

- 1: O1-C2-C3-O4 161°; O4-C5-C6-C7 -64°; C5-C6-C7-O8 72°; C6-C7-O8-H16 -49°; hydrogen bond O8-H···O4 2.14 Å, 0.00
- 2: O1-C2-C3-O4 147°; O4-C5-C6-C7 153°; C5-C6-C7-O8 -67°; C6-C7-O8-H16 178°, 1.53
- 3: O1-C2-C3-O4 162°; O4-C5-C6-C7 162°; C5-C6-C7-O8 60°; C6-C7-O8-H16 72°, 5.29
- 4: O1-C2-C3-O4 159°; O4-C5-C6-C7 -28°; C5-C6-C7-O8 -54°; C6-C7-O8-H16 77°, 6.54
- 5: O1-C2-C3-O4 -128°; O4-C5-C6-C7 166°; C5-C6-C7-O8 -50°; C6-C7-O8-H16 -42°; hydrogen bond O8-H···O1 2.02 Å, 6.78

## O=C[C@H]1O[C@@H]1CCO

- 1: O1-C2-C3-O4 156°; O4-C5-C6-C7 -28°; C5-C6-C7-O8 69°; C6-C7-O8-H16 -59°; hydrogen bond O8-H···O4 2.08 Å, 0.00
- 2: O1-C2-C3-O4 153°; O4-C5-C6-C7 77°; C5-C6-C7-O8 64°; C6-C7-O8-H16 -175°, 0.90
- 3: O1-C2-C3-O4 155°; O4-C5-C6-C7 -157°; C5-C6-C7-O8 -60°; C6-C7-O8-H16 179°, 2.79
- 4: O1-C2-C3-O4 154°; O4-C5-C6-C7 70°; C5-C6-C7-O8 62°; C6-C7-O8-H16 -94°, 4.81
- 5: O1-C2-C3-O4 154°; O4-C5-C6-C7 77°; C5-C6-C7-O8 178°; C6-C7-O8-H16 71°, 6.34